**Tautomeric equilibria, computed (isolated molecules, 298.15 K, ±1.5 kJ/mol)**

tautomer A: tautomer B | ΔH (A to B) (kJ/mol) | ΔG (A to B) (kJ/mol)
- CSC(C)CC(C)=O: C=C(O)CC(C)SC | 45.5 | 50.7
- CSC(C)CC(C)=O: CSC(C)C=C(C)O | 31.2 | 35.5
- CCc1nc(C#N)co1: CC=C1NC(C#N)=CO1 | 105.6 | 103.7
- CSCC(=O)OCF: CSC=C(O)OCF | 99.6 | 100.0